# Geometry, calculated (gas phase, Å, at the energy minimum)

## CC(=O)[C@H]1CC[C@H]([C@H](C)O)C[C@@H](F)C1, C11H19FO2

33
CC(=O)[C@H]1CC[C@H]([C@H](C)O)C[C@@H](F)C1
C 1.7918 -3.0384 -2.4679
C 0.5905 -2.7581 -1.6006
O -0.2645 -3.5949 -1.4087
C 0.5025 -1.3763 -0.9716
C -0.9509 -0.9776 -0.7272
C -1.1258 0.5137 -0.4346
C -1.0135 0.9133 1.0407
C -0.8854 2.4280 1.2030
C -2.0073 3.2122 0.5468
O 0.3808 2.8067 0.6618
C 0.0951 0.1907 1.8240
C 1.3813 -0.0976 1.0701
F 2.3975 -0.2289 2.0284
C 1.3704 -1.3983 0.2922
H 1.8322 -4.0945 -2.7148
H 2.7126 -2.7312 -1.9735
H 1.7084 -2.4529 -3.3848
H 0.9476 -0.6622 -1.6741
H -1.3717 -1.5901 0.0729
H -1.5188 -1.2320 -1.6227
H -0.3970 1.0834 -1.0171
H -2.1082 0.8240 -0.7919
H -1.9570 0.6468 1.5263
H -0.8890 2.6396 2.2786
H -2.9783 2.8819 0.9164
H -1.9082 4.2748 0.7722
H -1.9821 3.0911 -0.5341
H 0.4798 3.7549 0.7658
H 0.3659 0.8018 2.6861
H -0.2823 -0.7554 2.2168
H 1.6607 0.7456 0.4392
H 2.4036 -1.6273 0.0264
H 1.0193 -2.1927 0.9559

Rotational constants (GHz): 1.072, 0.402, 0.333

## CC(=O)[C@H]1CC[C@H]([C@@H](C)O)C[C@H](F)C1, C11H19FO2

33
CC(=O)[C@H]1CC[C@H]([C@@H](C)O)C[C@H](F)C1
C 1.0249 2.5222 -2.6745
C 1.3735 2.2058 -1.2394
O 2.5294 2.1031 -0.8880
C 0.2137 2.0195 -0.2728
C -0.7502 0.9394 -0.7918
C -0.0775 -0.4138 -1.0471
C 0.0155 -1.3690 0.1561
C -1.1914 -2.3056 0.1907
C -1.1396 -3.3345 1.3046
O -2.3600 -1.4921 0.3034
C 0.2195 -0.6723 1.5032
C 1.2489 0.4434 1.4889
F 1.7688 0.5399 2.7882
C 0.6918 1.8141 1.1605
H 1.9027 2.9153 -3.1782
H 0.7094 1.6075 -3.1784
H 0.2000 3.2310 -2.7363
H -0.3329 2.9692 -0.2982
H -1.1928 1.2928 -1.7242
H -1.5750 0.8218 -0.0903
H 0.9312 -0.2407 -1.4328
H -0.6154 -0.9315 -1.8437
H 0.8812 -2.0161 -0.0159
H -1.2174 -2.8301 -0.7720
H -0.2191 -3.9160 1.2507
H -1.9773 -4.0278 1.2177
H -1.1954 -2.8539 2.2791
H -3.1207 -2.0717 0.3728
H 0.5685 -1.4063 2.2293
H -0.7311 -0.2831 1.8728
H 2.0930 0.1994 0.8423
H 1.4678 2.5455 1.3831
H -0.1441 1.9946 1.8402

Rotational constants (GHz): 0.978, 0.476, 0.369

## CC(=O)[C@H]1CC[C@H]([C@@H](C)O)C[C@@H](F)C1, C11H19FO2

33
CC(=O)[C@H]1CC[C@H]([C@@H](C)O)C[C@@H](F)C1
C -3.1392 -0.1130 -2.9080
C -1.7909 0.5341 -2.7115
O -1.3669 1.3684 -3.4798
C -0.9986 0.0874 -1.4926
C 0.4979 0.2877 -1.7212
C 1.4253 -0.3344 -0.6809
C 1.1485 0.0401 0.7778
C 2.3383 -0.3467 1.6539
C 2.2801 0.2405 3.0516
O 2.3762 -1.7731 1.6912
C -0.1440 -0.6187 1.2706
C -1.4057 0.1842 1.0409
F -1.4944 1.1672 2.0366
C -1.5107 0.9040 -0.2908
H -3.6829 -0.1903 -1.9670
H -2.9821 -1.1292 -3.2741
H -3.7198 0.4441 -3.6367
H -1.2256 -0.9723 -1.3298
H 0.6780 1.3625 -1.7858
H 0.7592 -0.1159 -2.7011
H 2.4460 -0.0379 -0.9352
H 1.3957 -1.4239 -0.7582
H 1.0546 1.1284 0.8589
H 3.2446 0.0234 1.1600
H 3.1495 -0.0750 3.6303
H 2.2848 1.3293 3.0071
H 1.3857 -0.0803 3.5821
H 3.1005 -2.0378 2.2611
H -0.2521 -1.5896 0.7845
H -0.1022 -0.8287 2.3386
H -2.2710 -0.4657 1.1883
H -0.9288 1.8244 -0.2305
H -2.5501 1.2065 -0.4307

Rotational constants (GHz): 1.189, 0.382, 0.326

## NC(=O)/C=N/OC(=O)C[C@H]1CO1, C6H8N2O4

20
NC(=O)/C=N/OC(=O)C[C@H]1CO1
N 3.0987 -0.1003 -2.9418
C 3.6778 -0.0891 -1.7246
O 4.8745 -0.1567 -1.5202
C 2.7364 0.0153 -0.5656
N 1.4890 0.0850 -0.8041
O 0.7729 0.1728 0.3971
C -0.5857 0.2576 0.1874
O -1.1074 0.2726 -0.8841
C -1.2722 0.3257 1.5239
C -2.7585 0.4537 1.3683
C -3.6194 -0.7222 1.3866
O -3.5148 0.1314 2.5330
H 2.1007 -0.0390 -3.0304
H 3.6858 -0.1685 -3.7513
H 3.1682 0.0261 0.4285
H -0.8647 1.1700 2.0818
H -1.0294 -0.5720 2.0934
H -3.1062 1.3305 0.8359
H -3.1717 -1.7008 1.5064
H -4.5741 -0.6917 0.8799

Rotational constants (GHz): 4.051, 0.298, 0.283

## N[C@]1(O)N[C@H]1C(=O)N[C@H]1CNCO1, C6H12N4O3

25
N[C@]1(O)N[C@H]1C(=O)N[C@H]1CNCO1
N 0.8831 1.0285 3.8707
C 0.5206 0.1350 2.8342
O -0.8231 -0.1859 2.8311
N 1.5025 -0.8736 2.5503
C 1.2866 0.2074 1.5456
C 0.5710 -0.1529 0.2963
O -0.2956 -1.0291 0.2849
N 0.9441 0.5403 -0.8008
C 0.2583 0.5206 -2.0776
C -0.0791 -0.8834 -2.6264
N -1.5068 -1.0451 -2.3852
C -1.9930 0.2966 -2.5246
O -0.9851 1.1795 -1.9845
H 0.9949 0.5124 4.7332
H 0.1464 1.7083 4.0001
H -1.0104 -0.6473 1.9977
H 1.0148 -1.7001 2.2121
H 2.1022 0.9132 1.4748
H 1.6005 1.2866 -0.6539
H 0.9116 1.0654 -2.7598
H 0.1113 -0.8924 -3.6995
H 0.4969 -1.6710 -2.1525
H -1.6049 -1.3131 -1.4127
H -2.9138 0.4607 -1.9736
H -2.1328 0.5393 -3.5799

Rotational constants (GHz): 1.964, 0.422, 0.411